**(ZnSe)5 clusters by shape (from a machine-learned potential, ±0.4 kcal/mol), computed**

| shape | neighbours per atom | length × width × height (Å) | energy above the lowest (kcal/mol) |
| --- | --- | --- | --- |
| flat ring | 2.0 | 7.3 × 6.9 × 0.1 | 9.6 |
| irregular | 2.8 | 4.6 × 3.7 × 3.7 | 0.0 |

Lowest (Å):
Se 0.769 0.067 0.448
Se -1.879 0.178 -2.929
Zn -0.441 -0.949 -1.450
Zn 2.555 0.544 -1.092
Se 4.173 -1.288 -0.903
Zn 1.998 -1.967 -0.084
Zn 2.593 -1.587 -2.754
Se 2.475 0.752 -3.559
Se 0.827 -3.009 -1.947
Zn 0.179 0.735 -3.590